# Calculated reaction thermochemistry (gas phase, 298.15 K, ±0.6 kcal/mol)

reaction	ΔH (kcal/mol)	Gibbs energy of reaction (kcal/mol)
C=COCC(C)C + BrBr (bromine) ⇌ CC(C)COC(Br)CBr	-28.3	-17.3